# Tautomeric equilibria, computed (isolated molecules, 298.15 K, machine-learned potential, ±2 kJ/mol)

| tautomer A | tautomer B | ΔH (A to B) (kJ/mol) | ΔG (A to B) (kJ/mol) | B at equilibrium (%) |
| --- | --- | --- | --- | --- |
| C=CCOC(=O)C(O)C#N | C=CCOC(O)=C(O)C#N | 79 | 79 | <1 |
| C=CCOC(=O)C(O)C#N | C=CCOC(O)C(=O)C#N | 72 | 71 | <1 |
| C=CCOC(=O)C(O)C(C)=O | C=CCOC(O)C(=O)C(C)=O | 73 | 69 | <1 |
| C=CCOC(=O)C(O)C(C)=O | C=CCOC(O)=C(O)C(C)=O | 43 | 44 | <1 |
| C=CCOC(=O)C(O)C(C)=O | C=CCOC(=O)C(=O)C(C)O | 23 | 23 | <1 |
| C=CCOC(=O)C(O)C(C)=O | C=CCOC(=O)C(O)C(=C)O | 44 | 46 | <1 |
| C=CCOC(=O)C(O)C(C)C | C=CCOC(O)C(O)=C(C)C | 102 | 100 | <1 |
| C=CCOC(=O)C(O)C(C)C | C=CCOC(O)=C(O)C(C)C | 115 | 113 | <1 |
| C=CCOC(=O)C(O)C(C)C | C=CCOC(O)C(=O)C(C)C | 62 | 60 | <1 |
| C=CCOC(=O)C(O)C(N)=O | C=CCOC(O)=C(O)C(=N)O | 136 | 136 | <1 |
| C=CCOC(=O)C(O)C(N)=O | C=CCOC(=O)C(=O)C(N)O | 90 | 86 | <1 |
| C=CCOC(=O)C(O)C(N)=O | C=CCOC(=O)C(O)C(=N)O | 56 | 56 | <1 |
| C=CCOC(=O)C(O)C(N)=O | C=CCOC(=O)C(O)=C(N)O | 41 | 41 | <1 |
| C=CCOC(=O)C(O)C1CC1 | C=CCOC(O)=C(O)C1CC1 | 108 | 107 | <1 |
| C=CCOC(=O)C(O)C1CC1 | C=CCOC(O)C(=O)C1CC1 | 45 | 44 | <1 |
| C=CCOC(=O)C(O)C1CC1 | C=CCOC(O)C(O)=C1CC1 | 147 | 146 | <1 |
| C=CCOC(=O)C(O)C=C | C=CCOC(O)C(=O)C=C | 52 | 53 | <1 |
| C=CCOC(=O)C(O)C=C | C=CCOC(O)=C(O)C=C | 85 | 85 | <1 |
| C=CCOC(=O)C(O)CO | C=CCOC(O)=C(O)CO | 112 | 111 | <1 |
| C=CCOC(=O)C(O)CO | C=CCOC(O)C(O)C=O | 68 | 68 | <1 |
| C=CCOC(=O)C(O)CO | C=CCOC(O)C(O)=CO | 96 | 97 | <1 |
| C=CCOC(=O)C(O)CO | C=CCOC(O)C(=O)CO | 64 | 63 | <1 |
| C=CCOC(=O)C(O)N(C)C | C=CCOC(O)C(=O)N(C)C | -8 | -12 | >99 |
| C=CCOC(=O)C(O)N(C)C | C=CCOC(O)=C(O)N(C)C | 110 | 106 | <1 |